A relaxed molecule, calculated positions (Å). Atoms in the order of the SMILES, hydrogens last

{"atoms": ["C", "C", "C", "C", "C", "C", "C", "O", "C", "F", "F", "F", "C", "H", "H", "H", "H", "H", "H", "H", "H", "H"],
 "positions": [[2.48, -1.14, 1.04], [1.27, -1.81, 0.4], [0.06, -0.92, 0.43], [-0.89, -1.03, 1.44], [-1.98, -0.16, 1.48], [-2.14, 0.82, 0.51], [-1.18, 0.92, -0.5], [-1.44, 1.93, -1.42], [-0.52, 2.27, -2.34], [0.64, 2.63, -1.79], [-0.27, 1.29, -3.21], [-1.0, 3.3, -3.02], [-0.09, 0.07, -0.55], [3.35, -1.8, 1.0], [2.28, -0.9, 2.08], [2.73, -0.22, 0.52], [1.04, -2.74, 0.93], [1.5, -2.08, -0.63], [-0.78, -1.79, 2.19], [-2.72, -0.26, 2.26], [-2.97, 1.5, 0.51], [0.65, 0.15, -1.34]]}

Bonds of each atom but hydrogen, with their lengths:
C1: C2 1.52, H14 1.09, H15 1.09, H16 1.09
C2: C1 1.52, C3 1.50, H17 1.09, H18 1.09
C3: C2 1.50, C4 1.39, C13 1.40
C4: C3 1.39, C5 1.40, H19 1.07
C5: C4 1.40, C6 1.39, H20 1.08
C6: C5 1.39, C7 1.40, H21 1.07
C7: C6 1.40, O8 1.39, C13 1.38
O8: C7 1.39, C9 1.34
C9: O8 1.34, F10 1.33, F11 1.33, F12 1.32
F10: C9 1.33
F11: C9 1.33
F12: C9 1.32
C13: C3 1.40, C7 1.38, H22 1.09

Aromatic bonds: C3:C4, C3:C13, C4:C5, C5:C6, C6:C7, C7:C13

SMILES: CCc1cccc(OC(F)(F)F)c1